Bonds broken and formed, calculated (isolated molecules, 298.15 K, bond dissociation enthalpies in kcal/mol, machine-learned potential, ±0.5 kcal/mol)

NCc1nc(C(N)=O)co1 + CCl → C + NCc1nc(C(N)=O)c(Cl)o1; broken H-C in NCc1nc(C(N)=O)co1 122.6, C-Cl in CCl 83.6; formed H-C in C 104.7, C-Cl in NCc1nc(C(N)=O)c(Cl)o1 101.6; ΔH 206.2 - 206.3 = -0.1 kcal/mol

Nc1coc(-c2ccccc2)n1 + ClCl → NCl + Clc1coc(-c2ccccc2)n1; broken N-C in Nc1coc(-c2ccccc2)n1 110.1, Cl-Cl in ClCl 57.8; formed N-Cl in NCl 61.3, C-Cl in Clc1coc(-c2ccccc2)n1 100.3; ΔH 167.9 - 161.6 = 6.3 kcal/mol

Nc1coc(C2CC2)n1 + C → Cc1coc(C2CC2)n1 + N; broken C-N in Nc1coc(C2CC2)n1 109.8, C-H in C 104.7; formed C-C in Cc1coc(C2CC2)n1 111.3, N-H in N 107.2; ΔH 214.5 - 218.5 = -4.0 kcal/mol

Nc1coc(C=O)n1 + N → NC=O + Nc1cocn1; broken C-C in Nc1coc(C=O)n1 102.9, N-H in N 107.2; formed C-N in NC=O 99.4, C-H in Nc1cocn1 118.9; ΔH 210.1 - 218.3 = -8.2 kcal/mol

Nc1coc(Cc2ccccc2)n1 + O → Oc1ccccc1 + Cc1nc(N)co1; broken C-C in Nc1coc(Cc2ccccc2)n1 88.3, O-H in O 118.6; formed C-O in Oc1ccccc1 111.3, C-H in Cc1nc(N)co1 88.4; ΔH 206.9 - 199.7 = 7.2 kcal/mol